# Isomers, calculated (isolated molecules, 298.15 K, machine-learned potential, ±0.2 kcal/mol)

## C6H13NS

isomer         relative enthalpy (kcal/mol)
CCN(C)/C=C\SC  3.2
CCN(C)/C=C/SC  0.0

## C7H12O4

isomer             relative enthalpy (kcal/mol)
COC/C=C/OCCC(=O)O  0.0
COC/C=C\OCCC(=O)O  1.2

## C11H12S

isomer                       relative enthalpy (kcal/mol)
C#CC[C@@H]1CC[C@@H]1c1cccs1  1.1
C#CC[C@@H]1CC[C@H]1c1cccs1   0.0

## C11H12FN3OS

isomer                                         relative enthalpy (kcal/mol)
CC[C@@H]1C[C@@]2(F)C(C#N)(C#N)CS[C@@]12/C=N/O  1.0
CC[C@@H]1C[C@@]2(F)C(C#N)(C#N)CS[C@]12/C=N\O   26.2
CC[C@@H]1C[C@]2(F)C(C#N)(C#N)CS[C@@]12/C=N/O   23.9
CC[C@@H]1C[C@@]2(F)C(C#N)(C#N)CS[C@@]12/C=N\O  0.0